Reaction energies (calculated, gas phase, 298.15 K, from a machine-learned potential, ±2 kJ/mol)

reaction                                                                       type                                ΔH (kJ/mol)
O=C(Cl)CCCl -> C=CC(=O)Cl + Cl (hydrogen chloride)                             loss of hydrogen chloride           57.4
O=C(Cl)CCCl + O (water) -> O=C(O)CCCl + Cl (hydrogen chloride)                 hydrolysis of the acyl chloride     -41.6
O=C(Cl)CCCl + O (water) -> O=C(Cl)CCO + Cl (hydrogen chloride)                 exchange of chlorine for hydroxyl   15.3
O=C(Cl)CCCl + C (methane) -> CCC(=O)Cl + CCl (chloromethane)                   exchange of groups with methane     9.7
O=C(Cl)CCCl + C (methane) -> CC(=O)Cl (acetyl chloride) + CCCl (chloroethane)  exchange of groups with methane     3.5
O=C(Cl)CCCl + ClCl (chlorine) -> O=C(Cl)CC(Cl)Cl + Cl (hydrogen chloride)      chlorination of a saturated carbon  -106.4
O=C(Cl)CCCl + ClCl (chlorine) -> O=C(Cl)C(Cl)CCl + Cl (hydrogen chloride)      chlorination of a saturated carbon  -101.2